**Electron affinities of radicals (computed, gas phase, 298.15 K, ±2 kJ/mol)**

radical	anion	electron affinity (kJ/mol)
CS[CH]C(=O)C=CCF	CS[CH-]C(=O)C=CCF	211